## Calculated enthalpies of isomers (isolated molecules, 298.15 K)

### C9H11N (±0.8 kJ/mol)

{"isomer": "CC[C@H]1C=C[C@@H](C#N)C=C1", "relative_enthalpy_kj_per_mol": 0}
{"isomer": "CC[C@H]1C=C[C@H](C#N)C=C1", "relative_enthalpy_kj_per_mol": 0}

### C13H25NO3S (±3 kJ/mol)

{"isomer": "CS[C@@H]1O[C@@]2(C)C[C@@H](CO)CC[C@H](CO)[C@H]2[C@H]1N", "relative_enthalpy_kj_per_mol": 0}
{"isomer": "C[C@@]1(OCC2CCCC2)CNCC[C@H]1S(C)(=O)=O", "relative_enthalpy_kj_per_mol": 27}
{"isomer": "CCO[C@@H]1C[C@@H]2C[C@H](S(N)(=O)=O)CC[C@@]21C(C)C", "relative_enthalpy_kj_per_mol": 30}

### C21H27N3 (±1.4 kJ/mol)

{"isomer": "NC[C@@]1(/C=N/c2cccc3ccccc23)CC[C@H]2CCCN[C@@H]2C1", "relative_enthalpy_kj_per_mol": 0}
{"isomer": "NC[C@@]1(/C=N/c2cccc3ccccc23)CC[C@@H]2CCCN[C@H]2C1", "relative_enthalpy_kj_per_mol": 28}
{"isomer": "NC[C@@]1(/C=N/c2cccc3ccccc23)CC[C@H]2CCCN[C@H]2C1", "relative_enthalpy_kj_per_mol": 35}
{"isomer": "NC[C@@]1(/C=N/c2cccc3ccccc23)CC[C@@H]2CCCN[C@@H]2C1", "relative_enthalpy_kj_per_mol": 38}

### C10H13N (±0.9 kJ/mol)

{"isomer": "CC[N@@]1C[C@@H]1c1ccccc1", "relative_enthalpy_kj_per_mol": 0}
{"isomer": "CC[N@@]1C[C@H]1c1ccccc1", "relative_enthalpy_kj_per_mol": 14}